**Heats of reaction, calculated (gas phase, 298.15 K, machine-learned potential, ±4 kJ/mol)**

reaction: type | ΔH (kJ/mol) | ΔG (kJ/mol)
OCc1ccc2cccc(-c3ccccc3)c2c1 + ClCl -> OCc1cc2c(-c3ccccc3)cccc2cc1Cl + Cl: chlorination of the aromatic ring | -124 | -120
OCc1ccc2cccc(-c3ccccc3)c2c1 + O[N+](=O)[O-] -> O=[N+]([O-])c1cc(-c2ccccc2)c2cc(CO)ccc2c1 + O: nitration of the aromatic ring with nitric acid | -126 | -121
OCc1ccc2cccc(-c3ccccc3)c2c1 + ClCl -> OCc1ccc2c(Cl)ccc(-c3ccccc3)c2c1 + Cl: chlorination of the aromatic ring | -118 | -116
OCc1ccc2cccc(-c3ccccc3)c2c1 + C -> CO + Cc1ccc2cccc(-c3ccccc3)c2c1: exchange of groups with methane | 22 | 12
CC(=O)OC1C=CC(c2ccncc2)C=C1 + O[N+](=O)[O-] -> CC(=O)OC1C=CC(c2ccnc([N+](=O)[O-])c2)C=C1 + O: nitration of the aromatic ring with nitric acid | -124 | -115
CC(=O)OC1C=CC(c2ccncc2)C=C1 + C -> CC + O=COC1C=CC(c2ccncc2)C=C1: exchange of groups with methane | 42 | 41
CC(=O)OC1C=CC(c2ccncc2)C=C1 + Cl -> CC(=O)OC1C=CC(c2ccncc2)C(Cl)C1: addition of hydrogen chloride to the C=C bond | -60 | -15
CC(=O)OC1C=CC(c2ccncc2)C=C1 + O -> CC(=O)OC1C=CC(c2ccncc2)C(O)C1: addition of water to the C=C bond | -44 | 4
C(=CC1CC1c1cccs1)c1cccs1 + Br -> BrC(CC1CC1c1cccs1)c1cccs1: addition of hydrogen bromide to the C=C bond | -56 | -10
C(=CC1CC1c1cccs1)c1cccs1 + O -> OC(CC1CC1c1cccs1)c1cccs1: addition of water to the C=C bond | -29 | 20
C(=CC1CC1c1cccs1)c1cccs1 + O[N+](=O)[O-] -> O=[N+]([O-])c1ccsc1C1CC1C=Cc1cccs1 + O: nitration of the aromatic ring with nitric acid | -121 | -109
C(=CC1CC1c1cccs1)c1cccs1 + C=CC=C -> C1=CCC(C2CC2c2cccs2)C(c2cccs2)C1: Diels-Alder reaction with 1,3-butadiene | -157 | -92
CP(C)c1ccc(CO)s1 + O[N+](=O)[O-] -> CP(C)c1sc(CO)cc1[N+](=O)[O-] + O: nitration of the aromatic ring with nitric acid | -122 | -113
CP(C)c1ccc(CO)s1 + O[N+](=O)[O-] -> CP(C)c1cc([N+](=O)[O-])c(CO)s1 + O: nitration of the aromatic ring with nitric acid | -127 | -117
CP(C)c1ccc(CO)s1 + C -> CO + Cc1ccc(P(C)C)s1: exchange of groups with methane | 19 | 10
CP(C)c1ccc(CO)s1 + ClCl -> CP(C)c1cc(Cl)c(CO)s1 + Cl: chlorination of the aromatic ring | -115 | -112
C=CCC(=O)N(C)CC(F)(F)F + [H][H] -> CCCC(=O)N(C)CC(F)(F)F: hydrogenation of the C=C bond | -130 | -93
C=CCC(=O)N(C)CC(F)(F)F + Br -> CN(CC(F)(F)F)C(=O)CCCBr: addition of hydrogen bromide to the C=C bond | -81 | -32
C=CCC(=O)N(C)CC(F)(F)F + O -> C=CCC(=O)O + CNCC(F)(F)F: hydrolysis of the C(=O)-N bond | 19 | 10
C=CCC(=O)N(C)CC(F)(F)F + Br -> CC(Br)CC(=O)N(C)CC(F)(F)F: addition of hydrogen bromide to the C=C bond | -85 | -38
CN(C)c1cc(N)ccn1 + ClCl -> CN(CCl)c1cc(N)ccn1 + Cl: chlorination of a saturated carbon | -140 | -136
CN(C)c1cc(N)ccn1 + O[N+](=O)[O-] -> CN(C)c1cc(N)c([N+](=O)[O-])cn1 + O: nitration of the aromatic ring with nitric acid | -142 | -138
CN(C)c1cc(N)ccn1 + ClCl -> CN(C)c1cc(N)cc(Cl)n1 + Cl: chlorination of the aromatic ring | -134 | -132
CN(C)c1cc(N)ccn1 + O[N+](=O)[O-] -> CN(C)c1nccc(N)c1[N+](=O)[O-] + O: nitration of the aromatic ring with nitric acid | -95 | -85
CC(=O)CN(C)C(=O)Cc1ccccc1 + NO -> CC(CN(C)C(=O)Cc1ccccc1)=NO + O: oxime formation | -46 | -39
CC(=O)CN(C)C(=O)Cc1ccccc1 + CN -> CN=C(C)CN(C)C(=O)Cc1ccccc1 + O: imine formation with methylamine | -3 | 2
CC(=O)CN(C)C(=O)Cc1ccccc1 + ClCl -> CC(=O)CN(CCl)C(=O)Cc1ccccc1 + Cl: chlorination of a saturated carbon | -126 | -122
CC(=O)CN(C)C(=O)Cc1ccccc1 + ClCl -> CC(=O)CN(C)C(=O)Cc1ccccc1Cl + Cl: chlorination of the aromatic ring | -126 | -123
NC(=O)C1CC(c2ccccc2)OC1=O + ClCl -> NC(=O)C1CC(c2cccc(Cl)c2)OC1=O + Cl: chlorination of the aromatic ring | -121 | -118
NC(=O)C1CC(c2ccccc2)OC1=O + O[N+](=O)[O-] -> NC(=O)C1CC(c2ccccc2[N+](=O)[O-])OC1=O + O: nitration of the aromatic ring with nitric acid | -117 | -109
NC(=O)C1CC(c2ccccc2)OC1=O + C -> CC1CC(c2ccccc2)OC1=O + NC=O: exchange of groups with methane | 40 | 26
NC(=O)C1CC(c2ccccc2)OC1=O + O[N+](=O)[O-] -> NC(=O)C1CC(c2ccc([N+](=O)[O-])cc2)OC1=O + O: nitration of the aromatic ring with nitric acid | -125 | -120